Calculated geometry and vibrations (gas phase, Å, at the energy minimum):

**CSC1CCN([C@@H](C)[C@H]2CCCC[C@]2(C)CO)CC1, C16H31NOS**

Frequencies (harmonic, cm-1): 29, 34, 55, 66, 101, 123, 140, 162, 176, 192, 204, 219, 233, 242, 254, 264, 282, 307, 314, 334, 341, 361, 380, 395, 416, 434, 450, 460, 484, 492, 514, 577, 597, 639, 724, 741, 779, 813, 821, 826, 842, 852, 871, 895, 913, 914, 944, 952, 968, 974, 978, 982, 995, 1005, 1015, 1033, 1045, 1059, 1077, 1080, 1104, 1110, 1126, 1136, 1138, 1148, 1170, 1179, 1186, 1192, 1215, 1224, 1238, 1242, 1278, 1284, 1301, 1307, 1321, 1327, 1333, 1338, 1352, 1359, 1369, 1373, 1379, 1380, 1387, 1389, 1392, 1393, 1401, 1408, 1422, 1427, 1433, 1476, 1481, 1483, 1486, 1490, 1493, 1494, 1495, 1498, 1503, 1506, 1511, 1513, 1524, 1530, 1533, 2912, 2922, 2929, 2962, 3000, 3011, 3016, 3021, 3029, 3032, 3036, 3039, 3041, 3043, 3055, 3057, 3064, 3068, 3074, 3082, 3092, 3094, 3108, 3128, 3128, 3129, 3135, 3144, 3145, 3158, 3440
Zero-point energy: 1204 kJ/mol
Entropy at 298.15 K (vibrations below 60 cm^-1 counted as 60): 599.9 J/(mol K)
Rotational constants (GHz): 0.783, 0.159, 0.156

50
C16H31NOS
S 0.6610 4.0183 3.3734
H -2.3592 -1.6361 -4.5957
H 0.4929 3.7152 0.4959
H -2.3393 0.0253 -2.7838
H 1.8760 2.9867 5.1990
H 1.7530 4.7447 5.3319
H 0.3065 -2.2735 1.1310
C 1.0903 -2.1123 0.3938
H -3.3743 -0.5085 -0.2487
H -1.8609 -2.9023 -3.4917
H 1.8386 1.7865 -0.2744
N 0.6448 0.3177 0.6604
C -2.3024 -0.3053 -0.1991
C 0.7930 1.6388 0.0442
H 2.5727 0.3766 1.5391
C 0.4787 -1.6416 -2.6243
C -1.7781 -1.8314 -3.6931
C -2.3543 -1.0403 -2.5272
H -2.1550 0.7333 -0.5279
C 1.5173 0.2543 1.8366
C -0.3174 -1.4661 -3.9111
H 0.1130 1.1422 3.1972
C 0.3833 2.7520 0.9956
C -1.7959 -2.6814 -0.7231
H 1.5124 -1.3253 -2.7834
C -1.5992 -1.2392 -1.1974
H 1.4178 -0.7210 2.3024
H -2.8453 -2.9568 -0.8476
H -1.5585 -2.7826 0.3312
H -0.1939 0.1924 -1.8606
C 1.2268 2.7099 2.2598
H 2.9219 4.0365 4.2078
H -0.2527 -0.4215 -4.2311
H -3.4011 -1.3110 -2.3702
H 0.1723 1.6959 -0.8448
C 1.1372 1.3165 2.8595
H 1.0437 -2.9217 -0.3301
H -1.0129 -0.1200 1.1903
H -1.2009 -3.3982 -1.2864
H -0.6706 2.6283 1.2584
H 0.1169 -2.0708 -4.7087
H 2.2676 2.9292 1.9989
O -1.9280 -0.4626 1.1490
H 1.7939 1.2190 3.7248
C -0.1197 -0.8261 -1.4669
H 2.0557 -2.1770 0.8911
C 0.9137 -0.7700 -0.3118
H 0.5158 -2.7032 -2.3709
C 1.9317 3.9209 4.6452
H 1.8714 -0.5346 -0.8066

**CS(=O)(=O)c1cscc1N, C5H7NO2S2**

Frequencies (harmonic, cm-1): 68, 112, 170, 232, 236, 281, 295, 322, 367, 390, 458, 468, 524, 553, 571, 651, 697, 744, 752, 804, 820, 879, 893, 977, 983, 1075, 1120, 1179, 1221, 1230, 1353, 1368, 1454, 1459, 1466, 1469, 1599, 1661, 3056, 3162, 3176, 3246, 3260, 3527, 3647
Zero-point energy: 323 kJ/mol
Entropy at 298.15 K (vibrations below 60 cm^-1 counted as 60): 406.8 J/(mol K)
Rotational constants (GHz): 1.836, 0.790, 0.631

17
C5H7NO2S2
C 0.7475 -1.5290 1.5095
H 1.4307 -0.6850 1.5705
H 0.8363 2.8074 0.3095
C -0.4676 -0.1322 -0.5280
H 0.5889 -1.9674 2.4924
S -0.8257 -0.9341 0.9775
C 0.3186 1.5162 -1.9346
H 0.7536 2.4246 -2.3156
S -0.3060 0.3356 -3.0127
H -1.2773 -1.6218 -1.9113
C 0.1689 1.1477 -0.6236
C -0.7829 -0.6807 -1.7409
O -1.2413 0.0718 1.9182
H 1.0974 -2.2763 0.8037
N 0.6218 1.8417 0.4944
O -1.6687 -2.0575 0.7019
H 0.0057 1.7388 1.2893

**CC(C)/C=C/C=C/CN, C8H15N**

Frequencies (harmonic, cm-1): 39, 72, 84, 106, 179, 224, 230, 249, 271, 280, 314, 400, 423, 464, 524, 551, 804, 850, 861, 883, 931, 934, 964, 967, 975, 1017, 1042, 1132, 1134, 1138, 1167, 1203, 1208, 1248, 1292, 1316, 1324, 1339, 1346, 1387, 1400, 1418, 1426, 1494, 1496, 1508, 1511, 1516, 1655, 1677, 1719, 2990, 3028, 3029, 3035, 3053, 3099, 3104, 3113, 3117, 3119, 3132, 3140, 3153, 3502, 3592
Zero-point energy: 568 kJ/mol
Entropy at 298.15 K (vibrations below 60 cm^-1 counted as 60): 436.2 J/(mol K)
Rotational constants (GHz): 5.460, 0.456, 0.438

24
C8H15N
H 2.4223 2.4113 -2.9615
N 2.6721 0.5747 -3.8806
C -1.7462 0.1934 3.0683
H 2.1667 -0.2871 -4.0386
H -2.7336 0.4307 2.6682
H -1.1920 1.1248 3.1728
H 1.2688 -0.2132 0.7444
H 2.8381 0.9924 -4.7863
H -2.7815 -1.9182 1.6114
C 0.3604 0.0505 0.2107
C 1.7068 0.8738 -1.6828
H -1.8819 -0.2412 4.0589
C -0.8263 -0.1778 0.7881
H -0.3891 0.8934 -1.6446
H -1.9337 -2.5383 3.0280
H 2.6202 0.6074 -1.1613
H 0.8854 1.7044 -3.4537
H -0.0311 -0.9903 2.5638
C 1.8734 1.4704 -3.0413
C -1.7941 -2.0941 2.0422
C -1.0187 -0.7817 2.1443
H -1.2734 -2.8115 1.4099
C 0.5203 0.6367 -1.1085
H -1.7328 0.0892 0.2481

**CC(C)/C=C\C=C/CN, C8H15N**

Frequencies (harmonic, cm-1): 21, 37, 43, 135, 202, 222, 231, 254, 267, 285, 350, 395, 445, 521, 574, 674, 756, 815, 834, 863, 910, 930, 946, 974, 984, 995, 1012, 1072, 1094, 1135, 1155, 1198, 1212, 1270, 1293, 1334, 1343, 1360, 1390, 1399, 1406, 1418, 1475, 1494, 1496, 1504, 1509, 1516, 1647, 1664, 1701, 3028, 3030, 3057, 3063, 3100, 3107, 3111, 3116, 3118, 3126, 3139, 3173, 3181, 3492, 3575
Zero-point energy: 569 kJ/mol
Entropy at 298.15 K (vibrations below 60 cm^-1 counted as 60): 434.6 J/(mol K)
Rotational constants (GHz): 4.277, 0.552, 0.538

24
C8H15N
H 1.5873 -2.7595 -0.6096
H 1.8747 -0.4755 -2.6617
C 0.1669 -0.6502 0.3254
H -2.6559 2.8005 0.8899
C -2.3976 1.7435 0.9556
H -0.4249 1.9721 0.1590
H -2.7963 1.2342 0.0794
C -0.5509 0.1041 1.1745
C -0.8838 1.5606 1.0584
H 0.7460 2.2158 2.3385
H -2.8895 1.3312 1.8382
H 2.9272 -2.5293 -1.7034
H -0.9494 -0.3818 2.0612
H 0.5933 0.8364 -1.2000
H 0.3024 -1.6923 0.5843
H 0.2045 -3.1180 -2.5647
H -0.7732 1.9295 3.1882
C 1.5074 -0.9442 -1.7541
C 1.8494 -2.3963 -1.6006
C -0.3358 2.3184 2.2669
N 1.2054 -3.2702 -2.5879
H -0.5796 3.3788 2.2015
H 1.5052 -3.0136 -3.5200
C 0.7670 -0.1943 -0.9189

**CC(C)/C=C\C=C\CN, C8H15N**

Frequencies (harmonic, cm-1): 23, 51, 102, 114, 171, 228, 232, 252, 265, 303, 337, 389, 453, 465, 546, 644, 771, 834, 840, 869, 930, 936, 949, 973, 978, 1015, 1034, 1088, 1136, 1141, 1168, 1197, 1199, 1260, 1284, 1317, 1329, 1343, 1357, 1400, 1415, 1419, 1452, 1494, 1496, 1508, 1511, 1517, 1654, 1665, 1713, 2990, 3028, 3029, 3054, 3060, 3099, 3106, 3116, 3118, 3126, 3150, 3154, 3162, 3501, 3591
Zero-point energy: 569 kJ/mol
Entropy at 298.15 K (vibrations below 60 cm^-1 counted as 60): 434.2 J/(mol K)
Rotational constants (GHz): 3.791, 0.530, 0.521

24
C8H15N
H -0.0140 0.5453 -0.9425
H -0.0891 -3.8275 0.8730
H 2.0156 -2.6698 1.8335
H -0.4928 2.4672 -2.1916
H -2.0907 3.1307 -1.8592
H -0.5534 4.9082 -1.8499
C -1.2036 2.1036 -0.2259
H 2.5854 -1.1696 1.1018
C 2.0892 -2.1168 0.8954
H -0.9342 -3.0921 -0.4898
H 0.8097 -1.3283 -0.6264
H 2.7151 -2.6940 0.2145
H -0.3340 -1.6276 2.2088
H -1.3201 0.4867 1.8795
H -1.7899 2.4958 0.5988
C -0.7201 0.0756 1.0751
N -0.5841 4.2933 -1.0480
C -0.6073 0.9088 -0.1110
H 0.6657 -3.8100 -0.7216
C 0.0445 -3.2353 -0.0342
H 0.3637 4.2042 -0.7059
C 0.7000 -1.8957 0.2987
C -0.1583 -1.1295 1.2593
C -1.0972 2.9766 -1.4325

**NCc1nnc(OCc2cccc(Cl)c2)nc1[N+](=O)[O-], C11H10ClN5O3**

Frequencies (harmonic, cm-1): 10, 24, 32, 68, 89, 102, 122, 144, 158, 186, 198, 208, 245, 278, 306, 350, 354, 377, 397, 420, 439, 460, 506, 518, 530, 606, 650, 678, 693, 709, 717, 759, 789, 803, 814, 821, 854, 887, 912, 926, 942, 970, 995, 1015, 1017, 1062, 1078, 1106, 1123, 1129, 1168, 1176, 1184, 1240, 1261, 1296, 1322, 1336, 1350, 1377, 1381, 1413, 1431, 1464, 1475, 1500, 1512, 1517, 1553, 1620, 1627, 1638, 1648, 1665, 3045, 3090, 3113, 3149, 3192, 3197, 3205, 3216, 3523, 3615
Zero-point energy: 569 kJ/mol
Entropy at 298.15 K (vibrations below 60 cm^-1 counted as 60): 566.5 J/(mol K)
Rotational constants (GHz): 0.555, 0.151, 0.145

30
C11H10ClN5O3
H 2.8465 -1.0770 -0.0242
O -3.6821 -2.2621 0.3852
N 0.6521 -0.6624 -0.9734
C 2.4145 -1.0001 0.9701
Cl 1.0867 2.4227 4.6403
C -2.4392 -0.6261 -2.9447
N -0.2461 -0.4166 -1.9316
O 1.1527 -1.6998 1.0096
C 1.6621 2.0561 3.0492
H -4.4373 -0.1666 -2.9473
C 1.8022 0.7313 2.6657
N -3.0603 -2.4313 -0.6402
N -3.6479 -0.0946 -2.3226
H -3.5311 0.8809 -2.0864
C 0.2886 -1.4345 0.0392
H 1.5483 -0.0610 3.3562
C 1.9796 3.0960 2.1837
C 2.5747 1.4686 0.5049
C 2.4394 2.7926 0.9085
C 2.2627 0.4360 1.3830
C -1.4495 -0.9603 -1.8688
C -1.7441 -1.7705 -0.7582
H 2.6820 3.5936 0.2251
H -1.9397 0.0495 -3.6414
H -2.7036 -1.5369 -3.4785
H 3.0246 -1.5497 1.6815
N -0.9125 -2.0177 0.2043
H 1.8639 4.1192 2.5084
O -3.3906 -3.1121 -1.6002
H 2.9032 1.2329 -0.4974